## Reaction enthalpies from bond strengths (calculated, isolated molecules, 298.15 K, bond dissociation enthalpies in kcal/mol, from a machine-learned potential, ±0.6 kcal/mol)

O=C(CCO)C(=O)c1ccc(C(F)(F)F)cc1 + [H][H] -> CO + CC(=O)C(=O)c1ccc(C(F)(F)F)cc1: ΔH -5.8 kcal/mol
  broken: C-C in O=C(CCO)C(=O)c1ccc(C(F)(F)F)cc1 81.4, H-H in [H][H] 104.1
  formed: C-H in CO 96.0, C-H in CC(=O)C(=O)c1ccc(C(F)(F)F)cc1 95.3